Proton affinities (computed, gas phase, 298.15 K, machine-learned potential, ±2 kJ/mol):

**CC(=O)OC(C)Cc1ccco1**

ion formed: atom, proton affinity (kJ/mol)
CC(=[OH+])OC(C)Cc1ccco1: O, 870
CC(=O)[OH+]C(C)Cc1ccco1: O, 807

**CC(=O)OC(C)Cc1cccs1**

CC(=[OH+])OC(C)Cc1cccs1: O, 868
CC(=O)[OH+]C(C)Cc1cccs1: O, 798

**CC(=O)OCC(=O)OC(C)C**

CC(=O)OCC(=[OH+])OC(C)C: O, 868
CC(=[OH+])OCC(=O)OC(C)C: O, 835

**CC(=O)OCC(=O)OC(C)CC1CO1**

CC(=O)OCC(=O)OC(C)CC1C[OH+]1: O, 883
CC(=O)OCC(=[OH+])OC(C)CC1CO1: O, 874
CC(=[OH+])OCC(=O)OC(C)CC1CO1: O, 851

**CC(=O)OCC(=O)OC(C)Cc1ccco1**

CC(=O)OCC(=[OH+])OC(C)Cc1ccco1: O, 884
CC(=[OH+])OCC(=O)OC(C)Cc1ccco1: O, 864
CC(=O)OCC(=O)[OH+]C(C)Cc1ccco1: O, 802

**CC(=O)OCC(C)OC(=O)CC(C)(C)C**

CC(=O)OCC(C)OC(=[OH+])CC(C)(C)C: O, 893
CC(=[OH+])OCC(C)OC(=O)CC(C)(C)C: O, 860

**CC(=O)OCC(C)OC(=O)CC(F)(F)F**

CC(=[OH+])OCC(C)OC(=O)CC(F)(F)F: O, 858
CC(=O)OCC(C)OC(=[OH+])CC(F)(F)F: O, 830

**CC(=O)OCC(C)OC(=O)CS**

CC(=O)OCC(C)OC(=[OH+])CS: O, 877
CC(=[OH+])OCC(C)OC(=O)CS: O, 875
CC(=O)OCC(C)OC(=O)C[SH2+]: S, 834